Computed conformers (gas phase, atoms numbered as in the SMILES, hydrogens last, from a machine-learned potential, ±0.1 kcal/mol):

CC[C@H](N[C@@H]1CO1)C(=O)O:

conformer	shape	relative energy (kcal/mol)
1	C1-C2-C3-N4 64°; C2-C3-N4-C5 87°; C3-N4-C5-C6 142°; C2-C3-C8-O9 130°; C3-C8-O10-H21 -178°	0.00
2	C1-C2-C3-N4 -65°; C2-C3-N4-C5 167°; C3-N4-C5-C6 145°; C2-C3-C8-O9 -104°; C3-C8-O10-H21 179°	0.85
3	C1-C2-C3-N4 -65°; C2-C3-N4-C5 -47°; C3-N4-C5-C6 157°; C2-C3-C8-O9 -29°; C3-C8-O10-H21 -4°; hydrogen bond O10-H···N4 1.97 Å	1.32
4	C1-C2-C3-N4 55°; C2-C3-N4-C5 66°; C3-N4-C5-C6 138°; C2-C3-C8-O9 -27°; C3-C8-O10-H21 177°	1.64
5	C1-C2-C3-N4 -157°; C2-C3-N4-C5 86°; C3-N4-C5-C6 142°; C2-C3-C8-O9 130°; C3-C8-O10-H21 -178°	1.70

COC(=O)C[C@H](Cl)c1ccncc1:

conformer	shape	relative energy (kcal/mol)
1	C1-O2-C3-O4 0°; O2-C3-C5-C6 -152°; C3-C5-C6-Cl7 -171°; C5-C6-C8-C9 -107°	0.00
2	C1-O2-C3-O4 0°; O2-C3-C5-C6 -145°; C3-C5-C6-Cl7 -169°; C5-C6-C8-C9 -100°	0.04
3	C1-O2-C3-O4 0°; O2-C3-C5-C6 139°; C3-C5-C6-Cl7 -65°; C5-C6-C8-C9 67°	0.45
4	C1-O2-C3-O4 2°; O2-C3-C5-C6 45°; C3-C5-C6-Cl7 -180°; C5-C6-C8-C9 64°	0.95
5	C1-O2-C3-O4 -2°; O2-C3-C5-C6 -47°; C3-C5-C6-Cl7 -59°; C5-C6-C8-C9 -108°	1.01